**Computed proton affinities (isolated molecules, 298.15 K)**

NNc1nnc2ccccc2c1Cl (±0.6 kcal/mol):

ion formed               atom  proton affinity (kcal/mol)
NNc1[nH+]nc2ccccc2c1Cl   N     231.1
NNc1n[nH+]c2ccccc2c1Cl   N     226.5
[NH3+]Nc1nnc2ccccc2c1Cl  N     214.5
N[NH2+]c1nnc2ccccc2c1Cl  N     207.8

CS(=O)(=O)CC(O)(C#N)C(F)(F)F (±0.6 kcal/mol):

ion formed                        atom  proton affinity (kcal/mol)
CS(=O)(=[OH+])CC(O)(C#N)C(F)(F)F  O     183.7
CS(=O)(=O)CC(O)(C#[NH+])C(F)(F)F  N     182.6

FCC=CC=NC(F)F (±0.5 kcal/mol):

ion formed         atom  proton affinity (kcal/mol)
FCC=CC=[NH+]C(F)F  N     211.2

SCC=COc1ccccc1 (±0.5 kcal/mol):

ion formed           atom  proton affinity (kcal/mol)
[SH2+]CC=COc1ccccc1  S     198.4
SCC=C[OH+]c1ccccc1   O     195.9

CC1NCC(N(C)C)N1 (±0.5 kcal/mol):

ion formed            atom  proton affinity (kcal/mol)
CC1NCC([NH+](C)C)N1   N     236.8
CC1NCC(N(C)C)[NH2+]1  N     229.2
CC1NC(N(C)C)C[NH2+]1  N     227.6

C#Cc1cc(CO)ccn1 (±0.5 kcal/mol):

ion formed            atom  proton affinity (kcal/mol)
C#Cc1cc(CO)cc[nH+]1   N     227.3
C#Cc1cc(C[OH2+])ccn1  O     182.2

CN(C)C1CC(CN)C(C(=O)c2scnc2Oc2cnn[nH]2)C1 (±0.8 kcal/mol):

ion formed                                      atom  proton affinity (kcal/mol)
C[NH+](C)C1CC(CN)C(C(=O)c2scnc2Oc2cnn[nH]2)C1   N     236.2
CN(C)C1CC(C[NH3+])C(C(=O)c2scnc2Oc2cnn[nH]2)C1  N     225.1
CN(C)C1CC(CN)C(C(=O)c2scnc2Oc2cn[nH+][nH]2)C1   N     213.4
CN(C)C1CC(CN)C(C(=O)c2sc[nH+]c2Oc2cnn[nH]2)C1   N     206.9

C1CC1C1CS1 (±0.4 kcal/mol):

ion formed      atom  proton affinity (kcal/mol)
C1CC1C1C[SH+]1  S     200.8

OC1CC1 (hydroxycyclopropane) (±0.4 kcal/mol):

ion formed   atom  proton affinity (kcal/mol)
[OH2+]C1CC1  O     183.6

CSc1cc([N+](=O)[O-])on1 (±0.5 kcal/mol):

ion formed                   atom  proton affinity (kcal/mol)
CSc1cc([N+](=O)[O-])o[nH+]1  N     194.4
C[SH+]c1cc([N+](=O)[O-])on1  S     176.6